**Computed geometry and vibrations (isolated molecules, Å, at the energy minimum)**

**O/N=C/[C@H]1CCO[C@@H]2O[C@H]3N[C@H]3[C@H]21, C8H12N2O3**

25
C8H12N2O3
C 2.2303 0.4581 1.6279
H -2.4882 -1.0782 -0.9528
H -0.3701 -0.4757 1.9606
C -0.8332 1.0953 -1.0543
O 0.4513 -2.1719 0.3154
O 2.1561 -0.8507 1.1519
C -0.6529 -2.1195 -0.5961
N 1.9893 1.4934 0.6214
H -2.2154 -1.5077 0.7372
H -1.9716 0.8394 0.6838
C -1.7359 -1.1274 -0.1664
H -0.3312 2.0500 -0.9140
C 0.9174 1.1324 1.5923
H 1.1939 -0.5296 -0.6266
C -0.0056 0.0627 1.0804
H -0.2822 -1.8596 -1.5913
H 0.6101 1.8433 2.3449
H 2.9875 0.5909 2.3825
H -0.9668 1.2106 -4.0091
N -1.1167 0.6881 -2.2257
O -0.7172 1.6330 -3.1846
H -1.0584 -3.1269 -0.6255
H 2.4359 2.3551 0.9127
C 0.9707 -0.8848 0.3859
C -1.1970 0.2799 0.1495

Vibrational wavenumbers, cm⁻¹: 60, 89, 135, 167, 208, 258, 304, 326, 359, 391, 398, 456, 480, 498, 550, 635, 684, 691, 739, 824, 839, 856, 879, 909, 932, 944, 977, 989, 1010, 1052, 1070, 1083, 1104, 1114, 1127, 1141, 1159, 1175, 1197, 1236, 1245, 1264, 1288, 1308, 1325, 1341, 1361, 1377, 1391, 1402, 1423, 1430, 1443, 1449, 1479, 1514, 1702, 3010, 3018, 3034, 3038, 3052, 3110, 3125, 3129, 3191, 3231, 3526, 3844
Zero-point energy: 545 kJ/mol
Entropy at 298.15 K (vibrations below 60 cm^-1 counted as 60): 425.9 J/(mol K)
Rotational constants (GHz): 1.157, 0.712, 0.542

**O/N=C/[C@H]1CCO[C@H]2SCC[C@@H]12, C8H13NO2S**

25
C8H13NO2S
C 0.5173 -0.0580 2.0095
H 1.3088 1.2874 -1.9630
C -2.1250 1.5861 -1.1403
C 0.9804 -1.4440 -0.0610
H 1.9375 0.3647 0.5303
C 1.3163 -1.3042 -1.5328
H -1.6801 -0.4040 -0.4435
H -1.8629 0.7774 0.8562
N 0.2058 -1.1398 2.6015
H 0.0227 -1.9522 0.0481
H -2.2628 2.5716 -0.6988
H 1.3157 -2.2676 -2.0368
O 0.3421 -0.5142 -2.2020
H 0.2132 1.9183 0.0938
H -0.3601 -1.7602 4.2657
O -0.1537 -0.8837 3.9344
C 0.0253 0.8912 -0.2350
S -0.9671 1.7376 -2.5490
H 1.7284 -2.0559 0.4440
C 0.3463 0.8200 -1.7284
H 2.3087 -0.8502 -1.6578
C -1.4747 0.6251 -0.1509
C 0.9261 -0.0597 0.5720
H 0.4755 0.8887 2.5473
H -3.0836 1.2258 -1.5036

Vibrational wavenumbers, cm⁻¹: 57, 89, 128, 150, 180, 212, 269, 286, 331, 342, 374, 399, 426, 487, 535, 611, 653, 701, 729, 806, 830, 874, 880, 910, 948, 954, 973, 992, 1012, 1029, 1056, 1094, 1100, 1123, 1155, 1194, 1202, 1229, 1234, 1279, 1282, 1298, 1311, 1328, 1336, 1346, 1359, 1390, 1406, 1417, 1441, 1485, 1489, 1504, 1508, 1704, 2978, 2990, 3014, 3030, 3060, 3063, 3068, 3099, 3108, 3113, 3117, 3132, 3845
Zero-point energy: 551 kJ/mol
Entropy at 298.15 K (vibrations below 60 cm^-1 counted as 60): 436.4 J/(mol K)
Rotational constants (GHz): 1.493, 0.528, 0.424

**O/N=C\[C@H]1CCO[C@H]2SCC[C@H]12, C8H13NO2S**

25
C8H13NO2S
H 2.9909 -2.3257 -0.0152
C -1.8263 -0.3405 1.1142
H 0.9437 0.3075 -1.8080
H 2.7898 -1.2874 1.4027
H 0.8169 0.3733 1.2125
C 0.5060 -0.0817 0.2645
C 1.3158 0.6081 -0.8193
S 3.0162 0.0075 -0.6246
C -0.1117 2.4021 -0.9729
O -2.2754 -2.1248 -0.1249
H -0.3775 2.1274 -2.0011
H -2.1100 2.0681 -0.2705
C 0.9664 -1.5254 0.2496
O 1.2331 2.0081 -0.7164
H 0.5371 -2.1089 1.0637
H -1.9351 0.1988 2.0491
H -0.8976 2.1644 1.0051
H -1.2782 -0.1789 -0.9234
C -1.0959 1.7722 0.0044
C -0.9706 0.2429 0.0354
H -0.1261 3.4860 -0.8917
C 2.4896 -1.4409 0.3675
N -2.4590 -1.4488 1.0938
H -2.8226 -2.9036 -0.0037
H 0.6803 -2.0000 -0.6906

Vibrational wavenumbers, cm⁻¹: 45, 75, 122, 146, 175, 224, 280, 323, 346, 392, 393, 430, 466, 467, 529, 583, 609, 690, 703, 828, 851, 867, 885, 910, 930, 954, 974, 986, 1040, 1059, 1080, 1113, 1124, 1142, 1161, 1181, 1196, 1228, 1249, 1284, 1292, 1299, 1315, 1335, 1340, 1355, 1378, 1385, 1402, 1409, 1416, 1484, 1490, 1505, 1506, 1707, 2972, 2993, 3010, 3033, 3052, 3065, 3067, 3088, 3106, 3120, 3131, 3158, 3845
Zero-point energy: 552 kJ/mol
Entropy at 298.15 K (vibrations below 60 cm^-1 counted as 60): 435.1 J/(mol K)
Rotational constants (GHz): 1.199, 0.648, 0.457

**O/N=C\[C@H]1CCOC[C@@H]1B(O)O, C6H12BNO4**

24
C6H12BNO4
O 1.2777 -0.3094 -3.0376
H 0.2608 1.3652 -1.0416
H 0.7382 0.4142 -3.3531
B 1.1325 -0.5495 -1.6996
H 2.8686 -1.9708 1.9891
C 1.4197 0.5243 1.2633
H -1.4322 0.2064 -2.4093
H 1.6232 1.5884 1.3244
H -1.0698 0.6461 2.4060
O 1.8915 -1.5566 -1.2150
C -1.0233 0.8695 1.3385
C -2.3499 0.5323 0.6846
C -1.3352 -0.0006 -1.3448
N 2.3679 -0.1885 1.7321
H -3.1541 1.1412 1.0915
H -0.8371 1.9408 1.2285
H 1.8518 -1.6901 -0.2612
H -1.5633 -1.0638 -1.1865
O 2.0773 -1.5710 1.6199
H -0.0285 -0.9774 0.8876
O -2.3186 0.7895 -0.7058
C 0.1153 0.0846 0.6784
C 0.0820 0.2994 -0.8468
H -2.5946 -0.5241 0.8575

Vibrational wavenumbers, cm⁻¹: 71, 84, 110, 142, 167, 214, 229, 261, 340, 364, 400, 417, 464, 468, 519, 535, 581, 608, 636, 688, 737, 806, 870, 888, 900, 928, 947, 1000, 1017, 1022, 1042, 1099, 1104, 1121, 1171, 1177, 1201, 1222, 1270, 1288, 1323, 1332, 1341, 1356, 1378, 1387, 1395, 1404, 1424, 1453, 1483, 1498, 1510, 1711, 2972, 2982, 2995, 3032, 3062, 3087, 3097, 3112, 3156, 3742, 3837, 3900
Zero-point energy: 521 kJ/mol
Entropy at 298.15 K (vibrations below 60 cm^-1 counted as 60): 438.9 J/(mol K)
Rotational constants (GHz): 1.084, 0.834, 0.528

**O/N=C/[C@H]1CCOC[C@@H]1/C=N/O, C7H12N2O3**

24
C7H12N2O3
O -2.3746 -1.2909 0.2871
C 1.7367 -0.3747 -0.2178
H -2.3109 0.5778 -0.5832
C -1.7094 -1.9414 -0.7797
H -0.3174 2.3384 -0.2502
C -0.2071 1.7296 0.6460
H 0.0904 0.0609 -1.4460
C -0.5324 0.2742 0.6051
N 2.5114 0.1593 -1.0747
N 0.1986 2.2514 1.7339
H 2.1348 -0.7842 0.7094
H -2.6080 0.5058 1.1646
C 0.2718 -0.4439 -0.4920
H 0.0629 -2.4373 0.3095
O 3.8428 0.1108 -0.6367
H 0.2890 -2.3850 -1.4404
C -0.2037 -1.8940 -0.6000
H -1.9884 -1.4669 -1.7297
H 4.3112 0.5543 -1.3468
H -0.2883 -0.1602 1.5772
H 0.7552 3.8846 2.4330
C -2.0271 0.0746 0.3521
H -2.0747 -2.9655 -0.7875
O 0.4372 3.6221 1.5667

Vibrational wavenumbers, cm⁻¹: 40, 69, 72, 123, 162, 173, 247, 260, 287, 327, 374, 394, 403, 415, 435, 484, 490, 551, 608, 670, 839, 906, 921, 944, 954, 967, 976, 998, 1027, 1076, 1110, 1124, 1159, 1179, 1190, 1211, 1257, 1265, 1287, 1294, 1304, 1323, 1346, 1378, 1386, 1391, 1424, 1448, 1449, 1484, 1501, 1511, 1702, 1703, 2970, 2983, 3032, 3040, 3062, 3093, 3108, 3110, 3112, 3115, 3844, 3846
Zero-point energy: 520 kJ/mol
Entropy at 298.15 K (vibrations below 60 cm^-1 counted as 60): 455.4 J/(mol K)
Rotational constants (GHz): 0.937, 0.729, 0.430

**O/N=C\[C@H]1CCOC[C@H]1/C=N\O, C7H12N2O3**

24
C7H12N2O3
H -0.6015 1.9528 1.3073
O -1.2276 0.1114 3.0535
H -1.8464 -0.2742 -1.7527
O 1.8884 -2.6325 -0.2658
H -0.4958 -0.4973 -2.8816
N 2.4012 -1.4761 -0.8827
O -0.5426 1.3072 -1.9922
C 0.3980 -0.5723 1.7109
H -0.8050 3.0279 -0.9786
C -0.2162 1.4728 0.4082
N 0.0290 -0.5143 2.9316
H 1.8507 0.2966 -1.5630
C -0.3692 -0.0483 0.5365
C -0.9721 1.9664 -0.8114
C -0.7780 -0.0840 -1.9151
C 1.4882 -0.6078 -1.0903
H -1.4280 -0.2584 0.7114
H -2.0485 1.8012 -0.6750
H 1.3608 -1.0455 1.5674
H -0.2299 -1.7913 -0.7318
C 0.0244 -0.7330 -0.7876
H -1.3866 0.0531 3.9977
H 2.6674 -3.1903 -0.2103
H 0.8392 1.7361 0.3137

Vibrational wavenumbers, cm⁻¹: 58, 82, 94, 134, 174, 200, 240, 257, 300, 367, 388, 414, 429, 469, 522, 578, 627, 649, 669, 740, 849, 875, 883, 900, 916, 921, 939, 960, 1018, 1036, 1061, 1121, 1141, 1163, 1193, 1222, 1259, 1283, 1298, 1320, 1326, 1340, 1343, 1352, 1383, 1387, 1400, 1411, 1424, 1490, 1502, 1512, 1704, 1705, 2986, 2991, 3038, 3051, 3087, 3106, 3108, 3114, 3182, 3193, 3841, 3847
Zero-point energy: 524 kJ/mol
Entropy at 298.15 K (vibrations below 60 cm^-1 counted as 60): 441.3 J/(mol K)
Rotational constants (GHz): 1.000, 0.882, 0.524